Isomers (computed, isolated molecules, 298.15 K)

C5H6N4S (±1.9 kJ/mol):

isomer,relative enthalpy (kJ/mol)
c1nnc2c(n1)CSCN2,0.0
c1nnc2c(n1)SCNC2,22.7
C(=N\C1CC1)/c1nnns1,152.8

C5H9NS (±1.4 kJ/mol):

isomer,relative enthalpy (kJ/mol)
C#C[C@H](CN)CS,0.0
CN(C)C=C=CS,30.8

C12H21N7O2 (±1.3 kJ/mol):

isomer,relative enthalpy (kJ/mol)
CCOc1nnc(O[C@H](CN(C)C)NC)c([C@H](N)C#N)n1,0.0
CCOc1nnc(O[C@H](CN(C)C)NC)c([C@@H](N)C#N)n1,0.4

C8H8F2OS2 (±2 kJ/mol):

isomer,relative enthalpy (kJ/mol)
O=C(Cc1cccs1)SCC(F)F,0.0
FC(F)COC(=S)Cc1cccs1,62.6

C9H14O3 (±0.9 kJ/mol):

isomer,relative enthalpy (kJ/mol)
C=CCC(=O)/C=C/[C@H](O)CCO,0.0
C=CCC(=O)/C=C\[C@H](O)CCO,2.5

C11H16BClN4O5S2 (±1.4 kJ/mol):

isomer,relative enthalpy (kJ/mol)
C[C@H](Cl)O[C@@H]1C[C@]2(N(N)B(O)O)C[C@@H]2S[C@@H]1C(=O)Oc1ncsn1,0.0
C[C@H](Cl)O[C@H]1C[C@@]2(N(N)B(O)O)C[C@H]2S[C@H]1C(=O)Oc1ncsn1,14.8
C[C@H](Cl)O[C@H]1C[C@@]2(N(N)B(O)O)C[C@H]2S[C@@H]1C(=O)Oc1ncsn1,22.3

C7H7FO2 (±0.8 kJ/mol):

isomer,relative enthalpy (kJ/mol)
O[C@H](F)/C=C/c1ccco1,0.0
O[C@H](F)/C=C\c1ccco1,8.7

C7H10F5N (±2 kJ/mol):

isomer,relative enthalpy (kJ/mol)
N[C@H]1C[C@H](C(F)(F)F)C[C@H]1C(F)F,0.0
FC(F)C1(C(F)(F)F)CCNCC1,43.7